# Bonds broken and formed (calculated, gas phase, 298.15 K, bond dissociation enthalpies in kcal/mol, ±0.6 kcal/mol)

CC(=O)CC(C)O[N+](=O)[O-] + water (O) -> CC(CO)O[N+](=O)[O-] + acetaldehyde (CC=O); broken C-C in CC(=O)CC(C)O[N+](=O)[O-] 84.1, O-H in water (O) 118.6; formed C-O in CC(CO)O[N+](=O)[O-] 95.3, C-H in acetaldehyde (CC=O) 89.1; ΔH 202.7 - 184.4 = 18.3 kcal/mol

N#CCc1ccc(-c2ccc([N+](=O)[O-])cc2)cc1 + hydrogen ([H][H]) -> O=[NH+][O-] + N#CCc1ccc(-c2ccccc2)cc1; broken N-C in N#CCc1ccc(-c2ccc([N+](=O)[O-])cc2)cc1 74.4, H-H in hydrogen ([H][H]) 104.1; formed N-H in O=[NH+][O-] 70.4, C-H in N#CCc1ccc(-c2ccccc2)cc1 113.1; ΔH 178.5 - 183.5 = -5.0 kcal/mol